# Calculated deprotonation enthalpies of N#CCP(=O)(O)O (isolated molecules, 298.15 K, from a machine-learned potential, ±0.019 eV)

ion formed,atom,deprotonation enthalpy (eV)
N#CCP(=O)([O-])O,O,13.762
N#C[CH-]P(=O)(O)O,C,14.769